**Computed bond lengths and angles (isolated molecules, atoms numbered as in the SMILES, hydrogens last)**

CCO[C@@]1(B(O)O)CCCC[C@@H]1[C@H](C)c1nc2ccccc2[nH]1

bond: length (Å)
C1-C2: 1.510
C2-O3: 1.418
O3-C4: 1.436
C4-B5: 1.601
B5-O6: 1.363
B5-O7: 1.371
C4-C8: 1.548
C8-C9: 1.526
C9-C10: 1.520
C10-C11: 1.521
C11-C12: 1.532
C12-C13: 1.551
C13-C14: 1.531
C13-C15: 1.498
C15:N16: 1.310
N16:C17: 1.387
C17:C18: 1.395
C18:C19: 1.387
C19:C20: 1.405
C20:C21: 1.388
C21:C22: 1.392
C22:N23: 1.377
C12-C4: 1.550
N23:C15: 1.371
C22:C17: 1.405

angle: value (degrees)
C1-C2-O3: 107.6
C2-O3-C4: 116.4
O3-C4-B5: 109.4
O3-C4-C8: 108.3
O3-C4-C12: 103.9
B5-C4-C8: 112.9
B5-C4-C12: 113.7
C8-C4-C12: 108.2
C4-B5-O6: 125.2
C4-B5-O7: 118.8
O6-B5-O7: 115.9
C4-C8-C9: 116.4
C8-C9-C10: 111.0
C9-C10-C11: 110.0

CCO[C@@]1(B(O)O)CCCC[C@H]1[C@H](C)c1nc2ccccc2[nH]1

bond: length (Å)
C1-C2: 1.511
C2-O3: 1.422
O3-C4: 1.462
C4-B5: 1.605
B5-O6: 1.363
B5-O7: 1.359
C4-C8: 1.534
C8-C9: 1.531
C9-C10: 1.523
C10-C11: 1.523
C11-C12: 1.535
C12-C13: 1.562
C13-C14: 1.532
C13-C15: 1.497
C15:N16: 1.312
N16:C17: 1.387
C17:C18: 1.395
C18:C19: 1.386
C19:C20: 1.405
C20:C21: 1.387
C21:C22: 1.392
C22:N23: 1.376
C12-C4: 1.547
N23:C15: 1.370
C22:C17: 1.406

angle: value (degrees)
C1-C2-O3: 107.9
C2-O3-C4: 114.5
O3-C4-B5: 105.0
O3-C4-C8: 111.6
O3-C4-C12: 105.6
B5-C4-C8: 114.5
B5-C4-C12: 107.1
C8-C4-C12: 112.3
C4-B5-O6: 118.9
C4-B5-O7: 122.5
O6-B5-O7: 118.6
C4-C8-C9: 112.9
C8-C9-C10: 111.8
C9-C10-C11: 109.8

C=C[C@@H](N/C=C/F)C1CCC1

bond: length (Å)
C1=C2: 1.331
C2-C3: 1.502
C3-N4: 1.466
N4-C5: 1.399
C5=C6: 1.329
C6-F7: 1.350
C3-C8: 1.514
C8-C9: 1.544
C9-C10: 1.545
C10-C11: 1.545
C11-C8: 1.544

angle: value (degrees)
C1-C2-C3: 124.3
C2-C3-N4: 113.2
C2-C3-C8: 111.3
N4-C3-C8: 108.5
C3-N4-C5: 116.0
N4-C5-C6: 124.9
C5-C6-F7: 120.4
C3-C8-C9: 118.4
C3-C8-C11: 118.3
C9-C8-C11: 88.5
C8-C9-C10: 88.2
C9-C10-C11: 88.4
C10-C11-C8: 88.2

NNCS[C@@]1(C(N)=O)CC[C@@H](Cl)C[C@@H]1Cl

bond: length (Å)
N1-N2: 1.420
N2-C3: 1.428
C3-S4: 1.852
S4-C5: 1.844
C5-C6: 1.530
C6-N7: 1.351
C6=O8: 1.219
C5-C9: 1.536
C9-C10: 1.529
C10-C11: 1.516
C11-Cl12: 1.791
C11-C13: 1.517
C13-C14: 1.521
C14-Cl15: 1.810
C14-C5: 1.537

angle: value (degrees)
N1-N2-C3: 115.8
N2-C3-S4: 118.3
C3-S4-C5: 106.5
S4-C5-C6: 107.3
S4-C5-C9: 105.8
S4-C5-C14: 110.3
C6-C5-C9: 114.4
C6-C5-C14: 108.9
C9-C5-C14: 110.0
C5-C6-N7: 117.1
C5-C6-O8: 120.9
N7-C6-O8: 121.9
C5-C9-C10: 112.6
C9-C10-C11: 110.5

NNCS[C@@]1(C(N)=O)CC[C@H](Cl)C[C@@H]1Cl

bond: length (Å)
N1-N2: 1.423
N2-C3: 1.447
C3-S4: 1.823
S4-C5: 1.835
C5-C6: 1.536
C6-N7: 1.350
C6=O8: 1.222
C5-C9: 1.537
C9-C10: 1.528
C10-C11: 1.515
C11-Cl12: 1.790
C11-C13: 1.520
C13-C14: 1.523
C14-Cl15: 1.802
C14-C5: 1.538

angle: value (degrees)
N1-N2-C3: 114.3
N2-C3-S4: 109.4
C3-S4-C5: 103.2
S4-C5-C6: 107.4
S4-C5-C9: 111.6
S4-C5-C14: 106.4
C6-C5-C9: 108.9
C6-C5-C14: 117.5
C9-C5-C14: 105.1
C5-C6-N7: 118.4
C5-C6-O8: 119.8
N7-C6-O8: 121.8
C5-C9-C10: 112.1
C9-C10-C11: 110.0

CP(C)[C@@H](OC(=O)[C@@H]1[C@@H](C(=O)O)C[C@@]1(N)F)[N+](=O)[O-]

bond: length (Å)
C1-P2: 1.829
P2-C3: 1.831
P2-C4: 1.869
C4-O5: 1.398
O5-C6: 1.371
C6=O7: 1.196
C6-C8: 1.491
C8-C9: 1.530
C9-C10: 1.496
C10=O11: 1.203
C10-O12: 1.346
C9-C13: 1.558
C13-C14: 1.533
C14-N15: 1.407
C14-F16: 1.392
C4-N17: 1.511
N17=O18: 1.221
N17-O19: 1.218
C14-C8: 1.544

angle: value (degrees)
C1-P2-C3: 100.9
C1-P2-C4: 100.9
C3-P2-C4: 99.4
P2-C4-O5: 105.9
P2-C4-N17: 112.9
O5-C4-N17: 109.4
C4-O5-C6: 115.5
O5-C6-O7: 123.0
O5-C6-C8: 109.5
O7-C6-C8: 127.5
C6-C8-C9: 118.2
C6-C8-C14: 117.7
C9-C8-C14: 88.2
C8-C9-C10: 116.2